## Reaction enthalpies from bond strengths, calculated (gas phase, 298.15 K, bond dissociation enthalpies in kJ/mol, ±3 kJ/mol)

NCNS(=O)(=O)c1cccc(Br)c1 + ClCl → NCl + O=S(=O)(NCCl)c1cccc(Br)c1: ΔH -1.1 kJ/mol
  broken: N-C in NCNS(=O)(=O)c1cccc(Br)c1 349.7, Cl-Cl in ClCl 242.0
  formed: N-Cl in NCl 256.4, C-Cl in O=S(=O)(NCCl)c1cccc(Br)c1 336.4

NCNS(=O)(=O)c1cccc(C(=O)O)c1 + S → O=C(O)c1cccc(S(=O)(=O)NCS)c1 + N: ΔH -11.3 kJ/mol
  broken: C-N in NCNS(=O)(=O)c1cccc(C(=O)O)c1 349.3, S-H in S 380.5
  formed: C-S in O=C(O)c1cccc(S(=O)(=O)NCS)c1 292.5, N-H in N 448.6